## Interaction energies of C#CCCO[SiH3] and dimethylamine, CNC, H···N (computed, gas phase, molecules kept rigid in the shapes that they have in contact, zero with the same shapes far apart, from a machine-learned potential, ±0.4 kJ/mol)

distance (Å): energy (kJ/mol)
- 1.79: -7.5
- 1.99: -17.4
- 2.19: -19.7
- 2.39: -18.6
- 2.59: -16.1
- 2.89: -12.2
- 3.19: -8.9
- 3.69: -5.2
- 4.19: -3.1
- 5.19: -1.3
- 6.19: -0.6
- 8.19: -0.2